Calculated positions (Å) and forces (eV/Å, ±0.009), a distorted molecule. Atoms in the order of the SMILES, hydrogens last

**C=C[C@H](C)C[C@H](C=C)N(C)C**

Energy above the relaxed shape: 5.972 eV

C1: at (0.702, 2.313, 2.043); force (11.365, 3.208, 3.390)
C2: at (-0.102, 1.961, 1.254); force (-13.486, -3.534, -2.698)
C3: at (-0.129, 1.802, -0.116); force (-4.395, 0.299, -4.235)
C4: at (-1.050, 2.942, -0.894); force (2.509, -3.898, 0.626)
C5: at (-0.655, 0.430, -0.623); force (1.222, 0.561, -1.623)
C6: at (0.228, -0.705, -0.170); force (-0.091, -3.482, 0.556)
C7: at (1.723, -0.650, -0.725); force (-8.029, -0.423, 2.033)
C8: at (2.648, -0.231, -0.006); force (3.920, -0.198, 6.963)
N9: at (-0.398, -2.254, -0.601); force (-0.792, 8.947, -2.585)
C10: at (-1.754, -2.225, -0.163); force (-0.426, -2.972, -1.690)
C11: at (0.346, -3.196, -0.048); force (2.740, -5.633, -4.708)
H12: at (1.724, 2.454, 1.638); force (-0.210, 0.225, 0.365)
H13: at (0.675, 2.354, 3.029); force (-0.721, 0.366, 4.127)
H14: at (-1.172, 1.794, 1.697); force (1.444, 0.004, -0.520)
H15: at (0.802, 2.058, -0.377); force (3.723, 0.118, -2.082)
H16: at (-2.026, 2.859, -0.639); force (-3.131, -0.593, 0.975)
H17: at (-0.986, 2.790, -1.944); force (0.420, 0.075, -0.818)
H18: at (-0.749, 3.845, -0.570); force (1.302, 3.236, 0.674)
H19: at (-1.672, 0.207, -0.440); force (-1.071, 0.274, 1.634)
H20: at (-0.839, 0.505, -1.712); force (1.266, -0.149, -0.050)
H21: at (0.047, -0.761, 0.991); force (1.236, 0.173, -1.753)
H22: at (1.692, -0.742, -1.710); force (0.424, -0.520, -4.293)
H23: at (3.622, -0.263, -0.368); force (1.734, 0.594, -0.542)
H24: at (2.585, -0.341, 1.208); force (-0.061, 0.893, -3.117)
H25: at (-1.885, -2.103, 0.884); force (-0.125, -0.137, 1.352)
H26: at (-2.046, -3.258, -0.535); force (-0.628, 0.956, 1.077)
H27: at (-2.423, -1.547, -0.660); force (0.212, 0.413, -0.480)
H28: at (0.501, -3.060, 0.914); force (-0.114, -0.578, 5.453)
H29: at (1.447, -3.256, -0.381); force (-1.502, 0.440, -0.376)
H30: at (-0.139, -4.179, -0.565); force (1.266, 1.336, 2.346)